# Deprotonation enthalpies (computed, gas phase, 298.15 K, ±0.018 eV)

## O=CCC(=O)F

ion formed: atom; deprotonation enthalpy (eV)
O=C[CH-]C(=O)F: C; 14.205

## O=CCC(=O)[N+](=O)[O-]

O=C[CH-]C(=O)[N+](=O)[O-]: C; 13.607

## O=CCC(F)(F)F

O=C[CH-]C(F)(F)F: C; 14.942

## O=CCC(F)F

O=C[CH-]C(F)F: C; 15.027

## O=CCC1CC1

O=C[CH-]C1CC1: C; 15.755

## O=CCC1CO1

O=C[CH-]C1CO1: C; 15.374